Computed enthalpies of isomers (isolated molecules, 298.15 K)

C6H10BNO5 (±1 kJ/mol)

isomer: ΔH relative to the lowest isomer listed (kJ/mol)
C=C[C@@H](OC/C=C\[N+](=O)[O-])B(O)O: 4.9
C=C[C@@H](OC/C=C/[N+](=O)[O-])B(O)O: 0.0

C4H8O3 (±0.7 kJ/mol)

CO[C@@H]1O[C@@H]1CO: 5.2
CO[C@@H]1O[C@H]1CO: 0.0

C6H13N3O2S (±0.9 kJ/mol)

NC[C@@]1(S(N)(=O)=O)[C@@H]2CCN[C@@H]21: 8.6
NC[C@]1(S(N)(=O)=O)[C@@H]2CCN[C@@H]21: 0.0

C7H13N5O3 (±3 kJ/mol)

CNC[C@@H](C)n1nnc(OCC(=O)O)n1: 0.0
CCN(O)CC(=O)Nc1nonc1NC: 202.7
CN(C)COC(=O)c1ncnn1CNO: 71.2
CN(CO)c1cnc(NN[C@@H](O)C=O)[nH]1: 51.0
CCN[C@@H](c1nocc1N(C)N)[N+](=O)[O-]: 404.7

C6H10 (±0.7 kJ/mol)

C=C/C=C\CC: 5.7
C=C/C=C/CC: 0.0

C9H16F2S (±0.9 kJ/mol)

CSC(F)(F)C1C[C@@H](C)[C@H](C)C1: 0.0
CSC(F)(F)[C@H]1C[C@@H](C)[C@@H](C)C1: 7.0
CSC(F)(F)[C@@H]1C[C@@H](C)[C@@H](C)C1: 5.7

C5H5F2NO4 (±2 kJ/mol)

O=C(/C=C/[C@@H](O)C(F)F)[N+](=O)[O-]: 39.5
O=C(/C=C/C(F)F)OC[N+](=O)[O-]: 0.0

C9H8F2N6OS (±3 kJ/mol)

O/N=C(\CSc1cccnn1)n1ncc(C(F)F)n1: 194.8
COc1cc(/N=C(\N)c2nnns2)cnc1C(F)F: 0.0